**Calculated torsional energies (isolated molecules, the rest relaxed at each angle, atoms numbered as in the SMILES, hydrogens last, ±0.1 kcal/mol)**

FC(F)(F)O[C@@H]1N[C@@H]1Br

| C2-O5-C6-N7 angle (degrees) | torsional energy (kcal/mol) |
| --- | --- |
| -150 | 1.2 |
| -120 | 0.7 |
| -90 | 0.0 |
| -60 | 0.7 |
| -30 | 1.8 |
| 0 | 4.2 |
| 30 | 7.6 |
| 60 | 7.1 |
| 90 | 7.0 |
| 120 | 5.1 |
| 150 | 1.7 |
| 180 | 0.4 |

CC#CC[S@@](C)=O

| C3-C4-S5-C6 angle (degrees) | torsional energy (kcal/mol) |
| --- | --- |
| -150 | 3.6 |
| -120 | 5.5 |
| -90 | 3.4 |
| -60 | 1.1 |
| -30 | 2.2 |
| 0 | 3.8 |
| 30 | 2.3 |
| 60 | 0.0 |
| 90 | 1.2 |
| 120 | 3.8 |
| 150 | 3.1 |
| 180 | 1.9 |

CC(C)[C@@H]1CC[C@@H](C=O)C1

| C1-C2-C4-C5 angle (degrees) | torsional energy (kcal/mol) |
| --- | --- |
| -150 | 2.4 |
| -120 | 4.6 |
| -90 | 2.1 |
| -60 | 1.3 |
| -30 | 3.8 |
| 0 | 6.7 |
| 30 | 3.1 |
| 60 | 1.3 |
| 90 | 2.5 |
| 120 | 4.6 |
| 150 | 1.7 |
| 180 | 0.0 |

O=C1CCC[C@@H]1C(F)F

| C5-C6-C7-F8 angle (degrees) | torsional energy (kcal/mol) |
| --- | --- |
| -150 | 5.4 |
| -120 | 6.7 |
| -90 | 4.3 |
| -60 | 3.1 |
| -30 | 6.1 |
| 0 | 6.9 |
| 30 | 2.8 |
| 60 | 0.0 |
| 90 | 1.2 |
| 120 | 3.0 |
| 150 | 2.4 |
| 180 | 2.5 |

C[S@@](=O)C=N

| C1-S2-C4-N5 angle (degrees) | torsional energy (kcal/mol) |
| --- | --- |
| -150 | 3.8 |
| -120 | 2.7 |
| -90 | 3.8 |
| -60 | 4.7 |
| -30 | 3.4 |
| 0 | 1.3 |
| 30 | 0.2 |
| 60 | 0.0 |
| 90 | 0.4 |
| 120 | 1.2 |
| 150 | 2.9 |
| 180 | 4.7 |